A distorted molecule, calculated forces (kcal/mol/Å, ±0.2) and positions (Å). Atoms in the order of the SMILES, hydrogens last

CN(C)[C@H]1C=C[C@@H](S(C)(=O)=O)C=C1:

Energy above the relaxed shape: 167.1 kcal/mol

28
forces, positions
C 17.8 38.6 123.9 -0.593 -3.348 0.249
N -106.3 -94.9 -74.9 -0.563 -1.861 0.874
C 20.6 -59.0 119.6 0.695 -1.503 1.252
C -24.6 -49.9 47.8 -1.252 -0.933 -0.126
C 5.8 -34.2 -2.5 -1.617 0.288 0.706
C 27.9 37.4 -50.1 -1.291 1.474 0.289
C -184.9 -82.1 92.4 -0.457 1.765 -1.076
S 301.4 190.5 -27.8 0.713 2.729 -0.712
C -74.3 81.5 8.1 1.986 1.935 0.271
O -108.5 -2.3 88.4 1.704 2.874 -2.038
O -15.2 -68.1 -58.4 0.385 3.951 0.121
C 29.8 -156.9 -0.4 -0.271 0.552 -1.716
C -0.4 131.9 0.7 -0.450 -0.794 -1.339
H -7.5 -0.2 23.1 -1.534 -3.673 -0.182
H 63.3 5.3 -79.0 0.086 -3.438 -0.476
H -56.8 15.8 -32.4 0.034 -3.947 1.082
H 17.8 27.8 8.0 0.584 -0.575 1.747
H -25.6 58.1 -67.4 1.088 -2.391 2.305
H 47.4 3.0 -41.2 1.467 -1.622 0.587
H 28.6 -6.6 22.3 -2.270 -1.330 -0.472
H 6.2 0.7 -27.6 -2.098 0.119 1.699
H -11.3 30.8 29.6 -1.547 2.380 0.721
H -31.8 40.3 -28.6 -1.113 2.317 -1.657
H 38.4 -123.1 -58.3 2.127 1.074 -0.131
H -35.2 -21.5 83.0 1.463 1.827 1.121
H 32.9 32.0 -13.7 2.784 2.547 0.517
H 54.5 8.6 -83.8 0.355 0.645 -2.481
H -10.1 -3.4 -0.9 0.055 -1.575 -1.885

Bond to hydrogen, length, relaxed length, force on H away from its neighbour:
C1–H14 1.085 1.088 -2.6
C1–H15 0.997 1.100 100.0
C1–H16 1.202 1.088 -59.9
C3–H17 1.058 1.088 26.3
C3–H18 1.432 1.088 -92.6
C3–H19 1.026 1.101 62.0
C4–H20 1.146 1.097 -29.8
C5–H21 1.116 1.083 -27.3
C6–H22 1.036 1.082 42.1
C7–H23 1.036 1.095 57.7
C9–H24 0.961 1.086 140.4
C9–H25 1.004 1.085 90.9
C9–H26 1.035 1.088 41.0
C12–H27 0.993 1.081 99.7
C13–H28 1.078 1.084 -1.8